# Reaction thermochemistry, computed (gas phase, 298.15 K, machine-learned potential, ±0.8 kcal/mol)

| reaction | type | reaction enthalpy (kcal/mol) | ΔG (kcal/mol) |
| --- | --- | --- | --- |
| CC1CC(=O)N(C(F)(F)F)C1 + FC(F)F → O=C1CC(C(F)(F)F)CN1C(F)(F)F + C | reverse of the exchange of groups with methane | -6.4 | -4.6 |
| O=C1CC(C(F)(F)F)C(Cl)N1C(F)(F)F + Cl → O=C1CC(C(F)(F)F)CN1C(F)(F)F + ClCl | reverse of the chlorination of a saturated carbon | 28.8 | 27.9 |